Calculated conformers (isolated molecules, atoms numbered as in the SMILES, hydrogens last, ±0.004 eV)

C=C(C#N)[C@H]1CO1

| conformer | shape | ΔE (eV) |
| --- | --- | --- |
| 1 | C1-C2-C5-C6 -71° | 0.000 |
| 2 | C1-C2-C5-C6 36° | 0.117 |

C=C(C1CCC1)[C@H]1CO1

| conformer | shape | ΔE (eV) |
| --- | --- | --- |
| 1 | C1-C2-C3-C4 9°; C1-C2-C7-C8 -71° | 0.000 |
| 2 | C1-C2-C3-C4 117°; C1-C2-C7-C8 44° | 0.054 |
| 3 | C1-C2-C3-C4 -119°; C1-C2-C7-C8 39° | 0.059 |
| 4 | C1-C2-C3-C4 -121°; C1-C2-C7-C8 42° | 0.074 |
| 5 | C1-C2-C3-C4 -56°; C1-C2-C7-C8 43° | 0.138 |